# Reaction enthalpies from bond strengths (computed, gas phase, 298.15 K, bond dissociation enthalpies in kJ/mol, from a machine-learned potential, ±2 kJ/mol)

C=CSC(C=C)[N+](=O)[O-] + hydrogen chloride (Cl) -> C=CSC(Cl)C=C + O=[NH+][O-]
Broken: C-N in C=CSC(C=C)[N+](=O)[O-] 167.2, Cl-H in hydrogen chloride (Cl) 431.1
Formed: C-Cl in C=CSC(Cl)C=C 268.6, N-H in O=[NH+][O-] 294.5
ΔH = 598.3 - 563.1 = 35.2 kJ/mol

[N-]=[N+]=Cc1ccc(O)cc1 + ammonia (N) -> [N-]=[N+]=CN + phenol (Oc1ccccc1)
Broken: C-C in [N-]=[N+]=Cc1ccc(O)cc1 435.8, N-H in ammonia (N) 448.6
Formed: C-N in [N-]=[N+]=CN 337.4, C-H in phenol (Oc1ccccc1) 475.7
ΔH = 884.4 - 813.1 = 71.3 kJ/mol

COCC=Cc1cccc(C(N)=O)c1 + hydrogen ([H][H]) -> COCC=Cc1ccccc1 + formamide (NC=O)
Broken: C-C in COCC=Cc1cccc(C(N)=O)c1 421.2, H-H in hydrogen ([H][H]) 435.4
Formed: C-H in COCC=Cc1ccccc1 471.0, C-H in formamide (NC=O) 392.6
ΔH = 856.6 - 863.6 = -7.0 kJ/mol

CCc1cccc(C)c1 + methane (C) -> CCc1cc(C)cc(C)c1 + hydrogen ([H][H])
Broken: C-H in CCc1cccc(C)c1 469.9, C-H in methane (C) 438.0
Formed: C-C in CCc1cc(C)cc(C)c1 430.1, H-H in hydrogen ([H][H]) 435.4
ΔH = 907.9 - 865.5 = 42.4 kJ/mol